Effects of one substituent (calculated, isolated molecules, 298.15 K, from a machine-learned potential, ±0.5 kcal/mol)

**Bond dissociation enthalpy**

| substituent | molecule | product | bond dissociation enthalpy (kcal/mol) |
| --- | --- | --- | --- |
| carbamoyl | NC(=O)c1cccc2cc(S)[nH]c12 | NC(=O)c1[c]ccc2cc(S)[nH]c12 + [H] | 111.1 |
| tert-butyl | CC(C)(C)c1cccc2cc(S)[nH]c12 | CC(C)(C)c1[c]ccc2cc(S)[nH]c12 + [H] | 111.2 |
| isopropyl | CC(C)c1cccc2cc(S)[nH]c12 | CC(C)c1[c]ccc2cc(S)[nH]c12 + [H] | 112.3 |
| ethyl | CCc1cccc2cc(S)[nH]c12 | CCc1[c]ccc2cc(S)[nH]c12 + [H] | 112.9 |
| aminomethyl | NCc1cccc2cc(S)[nH]c12 | NCc1[c]ccc2cc(S)[nH]c12 + [H] | 112.9 |
| benzyl | Sc1cc2cccc(Cc3ccccc3)c2[nH]1 | Sc1cc2cc[c]c(Cc3ccccc3)c2[nH]1 + [H] | 112.9 |
| methyl | Cc1cccc2cc(S)[nH]c12 | Cc1[c]ccc2cc(S)[nH]c12 + [H] | 113.0 |
| hydroxymethyl | OCc1cccc2cc(S)[nH]c12 | OCc1[c]ccc2cc(S)[nH]c12 + [H] | 113.1 |
| cyclopropyl | Sc1cc2cccc(C3CC3)c2[nH]1 | Sc1cc2cc[c]c(C3CC3)c2[nH]1 + [H] | 113.2 |
| methoxy | COc1cccc2cc(S)[nH]c12 | COc1[c]ccc2cc(S)[nH]c12 + [H] | 113.3 |
| acetamido | CC(=O)Nc1cccc2cc(S)[nH]c12 | CC(=O)Nc1[c]ccc2cc(S)[nH]c12 + [H] | 113.3 |
| amino | Nc1cccc2cc(S)[nH]c12 | Nc1[c]ccc2cc(S)[nH]c12 + [H] | 113.5 |
| formyl | O=Cc1cccc2cc(S)[nH]c12 | O=Cc1[c]ccc2cc(S)[nH]c12 + [H] | 113.7 |
| methylthio | CSc1cccc2cc(S)[nH]c12 | CSc1[c]ccc2cc(S)[nH]c12 + [H] | 113.7 |
| methoxycarbonyl | COC(=O)c1cccc2cc(S)[nH]c12 | COC(=O)c1[c]ccc2cc(S)[nH]c12 + [H] | 114.0 |
| ethynyl | C#Cc1cccc2cc(S)[nH]c12 | C#Cc1[c]ccc2cc(S)[nH]c12 + [H] | 114.3 |
| methylsulfonyl | CS(=O)(=O)c1cccc2cc(S)[nH]c12 | CS(=O)(=O)c1[c]ccc2cc(S)[nH]c12 + [H] | 114.7 |
| acetoxy | CC(=O)Oc1cccc2cc(S)[nH]c12 | CC(=O)Oc1[c]ccc2cc(S)[nH]c12 + [H] | 114.8 |
| cyano | N#Cc1cccc2cc(S)[nH]c12 | N#Cc1[c]ccc2cc(S)[nH]c12 + [H] | 114.8 |
| nitro | O=[N+]([O-])c1cccc2cc(S)[nH]c12 | O=[N+]([O-])c1[c]ccc2cc(S)[nH]c12 + [H] | 115.8 |

| substituent | molecule | product | bond dissociation enthalpy (kcal/mol) |
| --- | --- | --- | --- |
| tert-butyl | CC(C)(C)CC(C)(C)C1CC1 | C[C](CC(C)(C)C)C1CC1 + [CH3] | 79.1 |
| isopropyl | CC(C)CC(C)(C)C1CC1 | C[C](CC(C)C)C1CC1 + [CH3] | 81.5 |
| methylthio | CSCC(C)(C)C1CC1 | CSC[C](C)C1CC1 + [CH3] | 82.3 |
| dimethylamino | CN(C)CC(C)(C)C1CC1 | C[C](CN(C)C)C1CC1 + [CH3] | 82.7 |
| chloro | CC(C)(CCl)C1CC1 | [CH3] + C[C](CCl)C1CC1 | 82.9 |
| benzyl | CC(C)(CCc1ccccc1)C1CC1 | [CH3] + C[C](CCc1ccccc1)C1CC1 | 83.4 |
| carbamoyl | CC(C)(CC(N)=O)C1CC1 | [CH3] + C[C](CC(N)=O)C1CC1 | 83.5 |
| nitro | CC(C)(C[N+](=O)[O-])C1CC1 | [CH3] + C[C](C[N+](=O)[O-])C1CC1 | 83.5 |
| formyl | CC(C)(CC=O)C1CC1 | [CH3] + C[C](CC=O)C1CC1 | 84.0 |
| methyl | CCC(C)(C)C1CC1 | CC[C](C)C1CC1 + [CH3] | 84.7 |
| cyclopropyl | CC(C)(CC1CC1)C1CC1 | [CH3] + C[C](CC1CC1)C1CC1 | 84.8 |
| methoxycarbonyl | COC(=O)CC(C)(C)C1CC1 | COC(=O)C[C](C)C1CC1 + [CH3] | 85.0 |
| phenyl | CC(C)(Cc1ccccc1)C1CC1 | [CH3] + C[C](Cc1ccccc1)C1CC1 | 85.0 |
| vinyl | C=CCC(C)(C)C1CC1 | C=CC[C](C)C1CC1 + [CH3] | 85.0 |
| fluoro | CC(C)(CF)C1CC1 | [CH3] + C[C](CF)C1CC1 | 85.1 |
| H | CC(C)(C)C1CC1 | [CH3] + C[C](C)C1CC1 | 85.2 |
| amino | CC(C)(CN)C1CC1 | [CH3] + C[C](CN)C1CC1 | 85.5 |
| methoxy | COCC(C)(C)C1CC1 | COC[C](C)C1CC1 + [CH3] | 85.8 |
| hydroxy | CC(C)(CO)C1CC1 | [CH3] + C[C](CO)C1CC1 | 86.0 |
| cyano | CC(C)(CC#N)C1CC1 | [CH3] + C[C](CC#N)C1CC1 | 86.7 |

**Proton affinity**

| substituent | molecule | product | proton affinity (kcal/mol) |
| --- | --- | --- | --- |
| nitro | CN(CC=O)C(=O)C[N+](=O)[O-] | CN(CC=O)C(=[OH+])C[N+](=O)[O-] | 209.1 |
| bromo | CN(CC=O)C(=O)CBr | CN(CC=O)C(=[OH+])CBr | 212.6 |
| chloro | CN(CC=O)C(=O)CCl | CN(CC=O)C(=[OH+])CCl | 212.6 |
| methylsulfonyl | CN(CC=O)C(=O)CS(C)(=O)=O | CN(CC=O)C(=[OH+])CS(C)(=O)=O | 213.5 |
| H | CC(=O)N(C)CC=O | CC(=[OH+])N(C)CC=O | 215.4 |
| methyl | CCC(=O)N(C)CC=O | CCC(=[OH+])N(C)CC=O | 217.4 |
| ethyl | CCCC(=O)N(C)CC=O | CCCC(=[OH+])N(C)CC=O | 218.4 |
| formyl | CN(CC=O)C(=O)CC=O | CN(CC=O)C(=[OH+])CC=O | 218.7 |
| methylthio | CSCC(=O)N(C)CC=O | CSCC(=[OH+])N(C)CC=O | 218.8 |
| vinyl | C=CCC(=O)N(C)CC=O | C=CCC(=[OH+])N(C)CC=O | 219.3 |
| isopropyl | CC(C)CC(=O)N(C)CC=O | CC(C)CC(=[OH+])N(C)CC=O | 219.3 |
| acetoxy | CC(=O)OCC(=O)N(C)CC=O | CC(=O)OCC(=[OH+])N(C)CC=O | 220.0 |
| tert-butyl | CN(CC=O)C(=O)CC(C)(C)C | CN(CC=O)C(=[OH+])CC(C)(C)C | 220.8 |
| methoxy | COCC(=O)N(C)CC=O | COCC(=[OH+])N(C)CC=O | 221.2 |
| acetyl | CC(=O)CC(=O)N(C)CC=O | CC(=O)CC(=[OH+])N(C)CC=O | 221.9 |
| phenyl | CN(CC=O)C(=O)Cc1ccccc1 | CN(CC=O)C(=[OH+])Cc1ccccc1 | 222.0 |
| hydroxymethyl | CN(CC=O)C(=O)CCO | CN(CC=O)C(=[OH+])CCO | 222.1 |
| cyclopropyl | CN(CC=O)C(=O)CC1CC1 | CN(CC=O)C(=[OH+])CC1CC1 | 222.8 |
| amino | CN(CC=O)C(=O)CN | CN(CC=O)C(=[OH+])CN | 225.4 |
| dimethylamino | CN(C)CC(=O)N(C)CC=O | CN(C)CC(=[OH+])N(C)CC=O | 228.1 |